Computed conformers (gas phase, atoms numbered as in the SMILES, hydrogens last, machine-learned potential, ±0.1 kcal/mol):

COc1ccc(/C=C\C(=O)O)cc1:

conformer	shape	relative energy (kcal/mol)
1	C1-O2-C3-C4 180°; C5-C6-C7-C8 179°; C7-C8-C9-O10 -1°; C8-C9-O11-H21 180°	0.00
2	C1-O2-C3-C4 0°; C5-C6-C7-C8 180°; C7-C8-C9-O10 -2°; C8-C9-O11-H21 180°	0.16
3	C1-O2-C3-C4 0°; C5-C6-C7-C8 146°; C7-C8-C9-O10 161°; C8-C9-O11-H21 -178°	1.97
4	C1-O2-C3-C4 -180°; C5-C6-C7-C8 -145°; C7-C8-C9-O10 -162°; C8-C9-O11-H21 177°	1.99

COB(OCO)C1(CCc2ccccc2)CCCC1:

conformer	shape	relative energy (kcal/mol)
1	C1-O2-B3-O4 -1°; O2-B3-O4-C5 -13°; B3-O4-C5-O6 87°; O4-C5-O6-H25 62°; O2-B3-C7-C8 140°	0.00
2	C1-O2-B3-O4 1°; O2-B3-O4-C5 20°; B3-O4-C5-O6 141°; O4-C5-O6-H25 59°; O2-B3-C7-C8 -51°	0.75
3	C1-O2-B3-O4 3°; O2-B3-O4-C5 -170°; B3-O4-C5-O6 132°; O4-C5-O6-H25 62°; O2-B3-C7-C8 59°	1.04
4	C1-O2-B3-O4 2°; O2-B3-O4-C5 23°; B3-O4-C5-O6 141°; O4-C5-O6-H25 60°; O2-B3-C7-C8 -129°	1.66
5	C1-O2-B3-O4 -16°; O2-B3-O4-C5 -22°; B3-O4-C5-O6 -148°; O4-C5-O6-H25 58°; O2-B3-C7-C8 -58°	4.81

O=C[C@H](CF)C(=O)O:

conformer	shape	relative energy (kcal/mol)
1	O1-C2-C3-C4 139°; C2-C3-C4-F5 -58°; C2-C3-C6-O7 170°; C3-C6-O8-H13 5°; hydrogen bond O8-H···O1 1.75 Å	0.00
2	O1-C2-C3-C4 118°; C2-C3-C4-F5 63°; C2-C3-C6-O7 103°; C3-C6-O8-H13 176°	0.13
3	O1-C2-C3-C4 -127°; C2-C3-C4-F5 60°; C2-C3-C6-O7 25°; C3-C6-O8-H13 -179°	0.96
4	O1-C2-C3-C4 -135°; C2-C3-C4-F5 59°; C2-C3-C6-O7 -158°; C3-C6-O8-H13 179°	1.31
5	O1-C2-C3-C4 -5°; C2-C3-C4-F5 171°; C2-C3-C6-O7 -16°; C3-C6-O8-H13 -2°	1.69

C#C[C@H](O)[C@H](CC[C@H]1CC[C@H](/N=C/C2CCCC2)C1)c1nnns1:

conformer	shape	relative energy (kcal/mol)
1	C2-C3-O4-H27 -68°; C2-C3-C5-C6 178°; C3-C5-C6-C7 59°; C5-C6-C7-C8 176°; C6-C7-C8-C9 62°; hydrogen bond O4-H···N21 2.10 Å	0.00
2	C2-C3-O4-H27 37°; C2-C3-C5-C6 -179°; C3-C5-C6-C7 175°; C5-C6-C7-C8 -180°; C6-C7-C8-C9 64°	0.54
3	C2-C3-O4-H27 38°; C2-C3-C5-C6 -178°; C3-C5-C6-C7 174°; C5-C6-C7-C8 -178°; C6-C7-C8-C9 180°	0.82
4	C2-C3-O4-H27 -71°; C2-C3-C5-C6 -179°; C3-C5-C6-C7 174°; C5-C6-C7-C8 179°; C6-C7-C8-C9 -63°; hydrogen bond O4-H···N21 2.11 Å	0.83
5	C2-C3-O4-H27 36°; C2-C3-C5-C6 -178°; C3-C5-C6-C7 175°; C5-C6-C7-C8 -178°; C6-C7-C8-C9 -66°	2.25